A distorted molecule: calculated positions (Å) and forces (eV/Å, ±0.009); atoms in the order of the SMILES, hydrogens last

CC(C)[C@H](Cc1ccc(C(F)(F)F)cc1)N=O

Energy above the relaxed shape: 0.366 eV

{"atoms": ["C", "C", "C", "C", "C", "C", "C", "C", "C", "C", "F", "F", "F", "C", "C", "N", "O", "H", "H", "H", "H", "H", "H", "H", "H", "H", "H", "H", "H", "H", "H"],
 "positions": [[-3.651, -1.602, -0.595], [-2.488, -1.012, -1.388], [-2.967, 0.184, -2.206], [-1.345, -0.623, -0.447], [-0.105, -0.091, -1.173], [0.999, 0.29, -0.225], [0.966, 1.519, 0.434], [1.959, 1.87, 1.337], [3.001, 0.984, 1.59], [4.1, 1.386, 2.527], [5.042, 2.109, 1.901], [3.646, 2.139, 3.535], [4.716, 0.328, 3.063], [3.05, -0.244, 0.943], [2.05, -0.586, 0.041], [-0.908, -1.864, 0.245], [-0.977, -1.807, 1.45], [-4.471, -1.865, -1.263], [-3.359, -2.498, -0.051], [-4.025, -0.875, 0.128], [-2.104, -1.777, -2.07], [-3.832, -0.097, -2.803], [-2.295, 0.513, -2.804], [-3.269, 1.001, -1.549], [-1.69, 0.088, 0.31], [-0.398, 0.782, -1.756], [0.243, -0.853, -1.871], [0.155, 2.209, 0.237], [1.923, 2.823, 1.844], [3.859, -0.93, 1.147], [2.082, -1.546, -0.454]],
 "forces": [[0.025, -0.035, 0.003], [-0.125, -0.014, 0.042], [-4.255, -2.062, 3.798], [-0.022, -0.012, -0.006], [-0.007, 0.011, -0.012], [0.022, 0.001, 0.003], [-0.03, 0.02, -0.012], [0.019, -0.002, 0.011], [-0.024, 0.015, -0.006], [-0.004, -0.016, 0.011], [0.006, 0.005, 0.0], [0.003, 0.0, -0.006], [0.0, 0.01, -0.002], [0.027, 0.001, 0.01], [-0.033, 0.008, -0.01], [0.011, 0.0, 0.018], [-0.005, -0.005, -0.017], [0.016, 0.003, 0.008], [-0.011, -0.001, 0.005], [-0.002, 0.003, -0.001], [0.007, 0.007, 0.0], [-0.074, -0.035, 0.073], [4.519, 2.169, -3.968], [-0.079, -0.036, 0.063], [0.003, 0.004, 0.007], [-0.008, 0.0, -0.006], [0.002, -0.009, -0.003], [0.02, -0.017, 0.005], [0.001, -0.007, -0.003], [-0.007, 0.002, 0.0], [0.001, -0.009, -0.005]]}